# Calculated isomers (gas phase, 298.15 K)

## C10H16O3 (±0.01 eV)

{"isomer": "C=CO[C@@H](/C=C\\COC)CC(C)=O", "enthalpy_above_the_lowest_of_these_ev": 0.000}
{"isomer": "C=CO[C@@H](/C=C/COC)CC(C)=O", "enthalpy_above_the_lowest_of_these_ev": 0.031}

## C12H18N2O (±0.03 eV)

{"isomer": "CC(C)(C)CN(C=O)Cc1ccncc1", "enthalpy_above_the_lowest_of_these_ev": 0.535}
{"isomer": "CO/C(Cc1ccccc1)=N/CN(C)C", "enthalpy_above_the_lowest_of_these_ev": 1.697}
{"isomer": "C/N=C(\\Cc1ccc(OC)cc1)N(C)C", "enthalpy_above_the_lowest_of_these_ev": 1.849}
{"isomer": "CC(C)CN(C=O)Cc1ccc(N)cc1", "enthalpy_above_the_lowest_of_these_ev": 0.273}
{"isomer": "CCNC(=O)[C@@H](CCN)c1ccccc1", "enthalpy_above_the_lowest_of_these_ev": 0.216}
{"isomer": "CC(=O)N[C@@H](CN)Cc1ccc(C)cc1", "enthalpy_above_the_lowest_of_these_ev": 0.000}

## C9H18N6O2S (±0.012 eV)

{"isomer": "CC[C@@]1(C)CNC[C@H](NS(=O)(=O)c2nn[nH]n2)C1", "enthalpy_above_the_lowest_of_these_ev": 0.000}
{"isomer": "CC[C@@]1(C)CNC[C@@H](NS(=O)(=O)c2nn[nH]n2)C1", "enthalpy_above_the_lowest_of_these_ev": 0.075}

## C6H9FO2 (±0.008 eV)

{"isomer": "O=C1CC[C@@H](O)C[C@@H]1F", "enthalpy_above_the_lowest_of_these_ev": 0.000}
{"isomer": "O=C1CC[C@@H](O)C[C@H]1F", "enthalpy_above_the_lowest_of_these_ev": 0.004}